## Geometry, computed (gas phase, Å, at the energy minimum)

32
C15H16O
C -3.29 1.40 -3.58
O 3.97 -1.35 0.94
H 1.59 -2.28 2.49
C -3.61 2.13 -2.44
H 1.64 -1.88 0.01
H 0.61 2.05 -0.53
C 1.37 0.21 0.12
H -0.74 -0.45 -2.34
C 4.07 -1.08 3.30
H 5.13 -1.28 3.19
C 0.38 1.07 -0.13
H -4.41 2.85 -2.47
H 2.40 0.51 -0.07
H -0.53 -2.50 1.15
C -1.86 0.99 -1.22
H -2.00 -0.09 -4.43
C -0.29 -1.50 0.81
H -2.31 -0.97 0.68
C -1.54 0.27 -2.37
H -3.14 2.49 -0.38
C -2.89 1.92 -1.27
C -1.08 0.76 0.06
H -1.48 1.45 0.81
C 1.85 -1.31 2.04
C -1.28 -0.65 0.56
H 1.49 -0.55 2.73
C 1.16 -1.16 0.68
C -2.25 0.47 -3.54
H 3.64 -1.74 4.06
H 3.92 -0.06 3.65
C 3.36 -1.26 1.98
H -3.85 1.56 -4.50

Structure: CC(=O)C[C@H]1C=C[C@H](c2ccccc2)C=C1

39
C13H20N4O2
C 1.45 -3.65 -0.03
C 2.05 3.53 0.06
N 2.03 -2.90 -0.97
H 0.53 2.51 -2.02
C 0.28 -3.29 0.62
H -1.98 0.43 -0.27
C 1.42 -1.75 -1.27
C -1.59 -1.73 1.00
H 1.70 2.24 1.74
N -2.93 -2.59 -0.85
H -0.15 -3.94 1.37
H -1.04 2.69 -1.25
H 1.90 -1.16 -2.05
O -0.41 -0.43 2.37
H 3.27 2.00 0.96
C 2.22 2.20 0.77
N -1.68 -0.93 2.00
H -0.63 0.10 3.14
H 1.94 -4.58 0.21
H 2.63 3.52 -0.86
H -3.78 -3.06 -1.11
C 0.58 3.76 -0.27
C -0.27 0.08 -1.12
C -0.33 -2.08 0.31
H 1.87 0.24 0.40
H -2.86 -3.41 1.05
C 0.28 1.26 -0.31
H -2.89 -1.70 -1.32
H -3.70 -1.87 1.04
C 0.26 -1.27 -0.67
O -1.69 0.13 -1.14
H 0.44 4.68 -0.84
N 1.70 1.12 -0.07
C -2.87 -2.42 0.59
H 2.43 4.34 0.69
H 0.01 3.87 0.66
H 0.05 0.21 -2.16
H -0.28 1.29 0.64
C 0.03 2.57 -1.06

Structure: NC/C(=N/O)c1ccncc1[C@@H](O)[C@@H]1CCCCN1

39
C13H20N4O2
H -0.73 -0.84 -3.21
C -1.22 -0.04 0.92
H 3.15 -3.14 -0.03
H 0.09 -0.28 -0.78
H -2.55 1.29 0.58
C -1.71 -0.46 -2.90
H -0.87 2.86 -2.50
C -0.79 1.78 -2.34
H 3.12 0.15 2.73
C -0.92 0.10 -0.58
H -0.38 2.05 -0.36
N 0.63 2.36 3.21
H 2.57 2.27 3.88
C -0.10 0.56 1.76
H -1.27 2.21 2.44
C 2.14 0.59 2.62
N 1.06 -2.46 1.40
C -1.91 -0.71 -1.41
C 1.16 -0.04 1.85
H -2.92 -0.43 -1.12
O 0.14 -2.43 2.46
O -2.46 0.56 1.21
C -1.79 1.03 -3.19
H -1.59 1.23 -4.25
C 1.53 -1.29 1.14
H -0.09 -3.36 2.55
N -1.04 1.52 -0.92
C 2.59 -1.20 0.07
H 3.50 -0.84 0.54
N 2.89 -2.40 -0.68
H 2.29 -0.41 -0.63
H -1.78 -1.77 -1.17
H 0.23 1.48 -2.63
H -2.79 1.40 -2.97
H -2.45 -1.01 -3.48
C 1.83 1.77 3.28
H 2.05 -2.74 -1.13
C -0.30 1.74 2.47
H -1.30 -1.10 1.17

Structure: NC/C(=N/O)c1ccncc1[C@@H](O)[C@H]1CCCCN1